Bonds broken and formed, calculated (gas phase, 298.15 K, bond dissociation enthalpies in kJ/mol, from a machine-learned potential, ±2 kJ/mol)

ON=Cc1ccsn1 + Cl -> Clc1ccsn1 + C=NO; broken C-C in ON=Cc1ccsn1 465.9, Cl-H in Cl 431.1; formed C-Cl in Clc1ccsn1 395.0, C-H in C=NO 440.4; ΔH 897.0 - 835.4 = 61.6 kJ/mol

ON=Cc1cnco1 + ClCl -> Clc1cnco1 + ON=CCl; broken C-C in ON=Cc1cnco1 508.9, Cl-Cl in ClCl 242.0; formed C-Cl in Clc1cnco1 423.8, C-Cl in ON=CCl 375.8; ΔH 750.9 - 799.6 = -48.7 kJ/mol